# Enthalpies of homolysis of C=CCC(N=O)c1cccs1 (computed, isolated molecules, 298.15 K, some bonds left out, from a machine-learned potential, ±2 kJ/mol)

bond,radicals formed,enthalpy of homolysis (kJ/mol)
C-H,C=CCC(N=O)c1cc[c]s1 + hydrogen atom ([H]),492.6
C-H,C=CCC(N=O)c1[c]ccs1 + hydrogen atom ([H]),484.7
C-H,C=CCC(N=O)c1c[c]cs1 + hydrogen atom ([H]),484.2
C-H,[CH]=CCC(N=O)c1cccs1 + hydrogen atom ([H]),467.7
C-H,C=[C]CC(N=O)c1cccs1 + hydrogen atom ([H]),453.6
C-H,C=C[CH]C(N=O)c1cccs1 + hydrogen atom ([H]),357.1
C-C,C=CC[CH]N=O + [c]1cccs1,322.7
C-H,C=CC[C](N=O)c1cccs1 + hydrogen atom ([H]),273.6
C-C,allyl radical ([CH2]C=C) + O=N[CH]c1cccs1,179.1
C-N,C=CC[CH]c1cccs1 + [N]=O,105.4